Distorted molecules: calculated positions (Å) and forces (eV/Å, ±0.009); atoms in the order of the SMILES, hydrogens last

CC(=O)O/C=C(\C1CC1)[N+](=O)[O-]:

Energy above the relaxed shape: 1.455 eV

atom  x (Å)   y (Å)   z (Å)   Fx (eV/Å)  Fy (eV/Å)  Fz (eV/Å)
C1    -3.119  1.555   -0.505  1.291      0.085      1.386
C2    -1.990  1.478   0.646   -4.324     -1.306     -7.504
O3    -2.189  1.894   1.682   0.322      2.059      6.184
O4    -0.985  0.843   0.097   3.881      -1.406     0.920
C5    0.128   0.664   0.972   -3.100     2.379      1.811
C6    1.179   -0.010  0.597   2.066      -0.727     -1.983
C7    1.479   -0.663  -0.709  1.858      1.036      0.757
C8    1.609   -2.208  -0.694  -1.684     3.530      -1.800
C9    0.466   -1.429  -1.342  -3.471     -1.683     0.401
N10   2.321   0.016   1.490   -1.924     0.997      4.462
O11   3.399   -0.369  1.177   1.466      -0.567     -1.469
O12   2.063   0.402   2.679   0.368      -0.360     -1.801
H13   -2.676  2.142   -1.300  -0.088     0.032      -0.321
H14   -3.944  2.107   -0.055  -0.077     -0.321     -0.258
H15   -3.385  0.557   -0.887  0.078      0.498      0.312
H16   -0.043  1.207   1.991   0.682      -1.326     -2.098
H17   2.233   -0.149  -1.349  -0.708     -0.337     0.705
H18   1.369   -2.610  0.210   -0.162     -1.539     2.011
H19   2.300   -2.541  -1.381  1.497      -1.146     -0.703
H20   -0.547  -1.513  -0.839  1.478      0.169      -0.370
H21   0.276   -1.401  -2.391  0.549      -0.066     -0.642

Bond to hydrogen, length, relaxed length, force on H away from its neighbour:
C1–H13 1.083 1.087 0.217
C1–H14 1.090 1.084 -0.211
C1–H15 1.101 1.088 -0.578
C5–H16 1.167 1.079 -2.548
C7–H17 1.115 1.080 -1.039
C8–H18 1.018 1.079 2.432
C8–H19 1.030 1.079 1.844
C9–H20 1.134 1.078 -1.497
C9–H21 1.066 1.078 0.532

c1ccc(OCOCC2CC2)cc1:

Energy above the relaxed shape: 2.377 eV

atom  x (Å)   y (Å)   z (Å)   Fx (eV/Å)  Fy (eV/Å)  Fz (eV/Å)
C1    -2.458  0.705   -3.347  -0.002     -0.008     0.004
C2    -2.804  -0.127  -2.292  0.033      0.011      0.002
C3    -1.848  -0.557  -1.372  -0.027     -0.010     -0.002
C4    -0.526  -0.154  -1.534  0.005      0.027      -0.029
O5    0.501   -0.530  -0.709  -0.001     0.012      -0.009
C6    0.237   -1.519  0.259   0.013      -0.011     0.006
O7    -0.558  -1.069  1.309   0.120      0.000      0.015
C8    -0.017  0.040   2.027   -0.978     0.200      0.813
C9    1.301   -0.244  2.683   -4.001     -0.210     0.844
C10   2.326   0.242   1.893   9.534      -7.157     1.171
C11   2.150   0.934   3.072   -1.636     3.386      2.172
C12   -0.170  0.687   -2.587  0.010      -0.022     0.020
C13   -1.134  1.113   -3.487  -0.022     -0.005     0.001
H14   -3.208  1.035   -4.051  -0.002     0.002      -0.002
H15   -3.830  -0.442  -2.167  -0.012     -0.004     0.007
H16   -2.141  -1.171  -0.535  -0.001     0.005      0.001
H17   -0.299  -2.357  -0.186  0.013      -0.008     -0.006
H18   1.223   -1.827  0.603   0.022      -0.024     -0.002
H19   -0.775  0.273   2.772   -0.195     0.003      -0.100
H20   0.085   0.899   1.358   -0.009     -0.004     0.036
H21   1.305   -1.088  3.360   0.386      -0.175     -0.426
H22   2.483   0.429   0.937   -0.424     1.560      -4.032
H23   3.418   -0.613  2.107   -2.728     2.239      -0.883
H24   1.779   1.917   2.823   -0.573     0.313      0.812
H25   2.695   0.875   4.001   0.457      -0.133     -0.407
H26   0.864   0.985   -2.685  0.008      0.003      -0.002
H27   -0.850  1.761   -4.304  0.009      0.007      -0.005

Bond to hydrogen, length, relaxed length, force on H away from its neighbour:
C1–H14 1.080 1.080 0.003
C2–H15 1.081 1.081 0.013
C3–H16 1.079 1.079 -0.002
C6–H17 1.090 1.090 0.002
C6–H18 1.089 1.089 0.026
C8–H19 1.088 1.088 0.068
C8–H20 1.094 1.094 -0.026
C9–H21 1.082 1.082 -0.129
C10–H22 0.987 1.081 4.135
C10–H23 1.403 1.079 -3.622
C11–H24 1.080 1.080 0.295
C11–H25 1.079 1.079 -0.112
C12–H26 1.081 1.081 0.009
C13–H27 1.081 1.081 0.010

CC(=O)CC(=O)[C@H](O)[S@@](C)=O:

Energy above the relaxed shape: 0.390 eV

atom  x (Å)   y (Å)   z (Å)   Fx (eV/Å)  Fy (eV/Å)  Fz (eV/Å)
C1    -0.645  -1.948  2.167   -2.801     0.382      -0.721
C2    0.073   -1.699  0.901   0.497      -0.570     -1.485
O3    -0.169  -2.270  -0.151  -0.214     0.222      0.603
C4    1.236   -0.732  0.947   0.303      0.206      2.978
C5    1.595   -0.025  -0.266  2.002      -0.185     -2.857
O6    2.762   0.047   -0.679  -1.482     0.188      0.828
C7    0.524   0.537   -1.197  -0.007     0.048      -0.382
O8    1.076   1.107   -2.376  -1.357     -0.478     1.025
S9    -0.401  1.814   -0.254  -0.562     -0.314     0.590
C10   -1.597  2.118   -1.532  -0.490     -2.022     -0.166
O11   -1.135  1.063   0.829   0.503      0.366      -0.527
H12   0.003   -2.129  2.969   1.032      -0.265     1.163
H13   -1.383  -2.793  2.048   0.892      0.936      0.097
H14   -1.216  -0.997  2.391   0.552      -0.969     -0.165
H15   2.138   -1.270  1.363   -0.858     0.521      -0.541
H16   0.968   0.056   1.703   0.258      -0.596     -0.478
H17   -0.218  -0.266  -1.399  0.464      0.476      -0.086
H18   2.020   1.081   -2.246  0.839      -0.112     0.163
H19   -2.285  2.837   -1.169  -0.513     0.796      0.219
H20   -2.145  1.161   -1.751  0.502      0.774      0.439
H21   -1.090  2.396   -2.422  0.440      0.598      -0.701

Bond to hydrogen, length, relaxed length, force on H away from its neighbour:
C1–H12 1.047 1.089 1.576
C1–H13 1.128 1.086 -1.295
C1–H14 1.132 1.090 -1.126
C4–H15 1.130 1.091 -1.132
C4–H16 1.124 1.091 -0.801
C7–H17 1.112 1.091 -0.638
O8–H18 0.953 0.971 0.856
C10–H19 1.059 1.087 0.949
C10–H20 1.124 1.089 -0.989
C10–H21 1.061 1.088 0.955

N#CC/C=C\[C@H](C=O)CF:

Energy above the relaxed shape: 0.197 eV

atom  x (Å)   y (Å)   z (Å)   Fx (eV/Å)  Fy (eV/Å)  Fz (eV/Å)
N1    -0.648  -2.770  3.192   0.669      0.644      -1.659
C2    -0.208  -2.358  2.185   -0.510     -0.457     1.584
C3    0.352   -1.825  0.932   0.741      0.346      0.852
C4    -0.703  -1.397  0.004   -1.376     0.594      -0.973
C5    -0.851  -0.153  -0.496  -0.472     -0.520     -0.507
C6    0.031   1.054   -0.283  0.497      -2.012     1.733
C7    -0.782  2.265   -0.234  -0.873     0.939      0.806
O8    -0.567  3.242   -0.895  0.155      0.623      -0.645
C9    1.135   1.138   -1.278  1.402      0.646      0.056
F10   1.982   0.033   -1.147  -0.273     0.234      0.096
H11   1.053   -1.004  1.138   -0.289     -0.281     0.178
H12   0.963   -2.597  0.502   0.220      -0.473     -0.322
H13   -1.450  -2.169  -0.265  0.528      0.620      0.101
H14   -1.670  0.037   -1.202  0.213      -0.337     0.290
H15   0.456   0.918   0.751   -0.096     0.401      -0.792
H16   -1.613  2.290   0.504   0.120      -0.292     -0.153
H17   0.763   1.141   -2.282  -0.248     -0.016     -0.592
H18   1.747   2.056   -1.129  -0.410     -0.660     -0.056

Bond to hydrogen, length, relaxed length, force on H away from its neighbour:
C3–H11 1.099 1.087 -0.361
C3–H12 1.074 1.091 0.594
C4–H13 1.107 1.082 -0.813
C5–H14 1.098 1.083 -0.404
C6–H15 1.126 1.094 -0.812
C7–H16 1.112 1.104 -0.198
C9–H17 1.071 1.088 0.641
C9–H18 1.113 1.087 -0.777